Calculated bonds broken and formed (gas phase, 298.15 K, bond dissociation enthalpies in kJ/mol, machine-learned potential, ±2 kJ/mol)

CS(=O)C1=CC1CC(=O)O + hydrogen chloride, Cl → O=C(O)CCl + CS(=O)C1=CC1; broken C-C in CS(=O)C1=CC1CC(=O)O 345, Cl-H in hydrogen chloride, Cl 431; formed C-Cl in O=C(O)CCl 317, C-H in CS(=O)C1=CC1 392; ΔH 776 - 709 = 67 kJ/mol

CC(C)(C)CC#CCBr + hydrogen fluoride, F → fluoromethane, CF + CC(C)CC#CCBr; broken C-C in CC(C)(C)CC#CCBr 372, F-H in hydrogen fluoride, F 570; formed C-F in fluoromethane, CF 461, C-H in CC(C)CC#CCBr 409; ΔH 942 - 870 = 72 kJ/mol